## Proton affinities, calculated (gas phase, 298.15 K, machine-learned potential, ±1.9 kJ/mol)

### C#Cc1ccc(C)nn1

ion formed	atom	proton affinity (kJ/mol)
C#Cc1ccc(C)n[nH+]1	N	935.5
C#Cc1ccc(C)[nH+]n1	N	932.8

### CCCC(=O)OCC

ion formed	atom	proton affinity (kJ/mol)
CCCC(=[OH+])OCC	O	846.0
CCCC(=O)[OH+]CC	O	768.0

### c1ncc2c(n1)CCC2

ion formed	atom	proton affinity (kJ/mol)
c1nc2c(c[nH+]1)CCC2	N	925.0
c1ncc2c([nH+]1)CCC2	N	919.6

### CP(C)CC(O)C#N

ion formed	atom	proton affinity (kJ/mol)
C[PH+](C)CC(O)C#N	P	936.1
CP(C)CC(O)C#[NH+]	N	790.8

### CCCSCF

ion formed	atom	proton affinity (kJ/mol)
CCC[SH+]CF	S	807.9

### COCC#CCC#N

ion formed	atom	proton affinity (kJ/mol)
C[OH+]CC#CCC#N	O	786.5
COCC#CCC#[NH+]	N	778.8